**Electron affinities of radicals (computed, isolated molecules, 298.15 K, machine-learned potential, ±1.9 kJ/mol)**

radical,anion,electron affinity (kJ/mol)
COCCCCC[O],COCCCCC[O-],182.3